## Enthalpies of homolysis, computed (gas phase, 298.15 K, machine-learned potential, ±3 kJ/mol)

### CC(C)(C)c1cccc2ccc(N)cc12

bond: radicals formed; enthalpy of homolysis (kJ/mol)
C-C: methyl radical, [CH3] + C[C](C)c1cccc2ccc(N)cc12; 309.9
N-H: CC(C)(C)c1cccc2ccc([NH])cc12 + hydrogen atom, [H]; 371.9
C-C: tert-butyl radical, C[C](C)C + Nc1ccc2ccc[c]c2c1; 389.8
C-H: [CH2]C(C)(C)c1cccc2ccc(N)cc12 + hydrogen atom, [H]; 415.6
C-N: CC(C)(C)c1cccc2cc[c]cc12 + amino radical, [NH2]; 435.3
C-H: CC(C)(C)c1cccc2ccc(N)[c]c12 + hydrogen atom, [H]; 455.0
C-H: CC(C)(C)c1[c]ccc2ccc(N)cc12 + hydrogen atom, [H]; 459.0
C-H: CC(C)(C)c1c[c]cc2ccc(N)cc12 + hydrogen atom, [H]; 471.7
C-H: CC(C)(C)c1cccc2[c]cc(N)cc12 + hydrogen atom, [H]; 471.9
C-H: CC(C)(C)c1cc[c]c2ccc(N)cc12 + hydrogen atom, [H]; 472.9
C-H: CC(C)(C)c1cccc2c[c]c(N)cc12 + hydrogen atom, [H]; 473.8

### CC(C)(C)c1cccc2ccc(O)cc12

C-C: methyl radical, [CH3] + C[C](C)c1cccc2ccc(O)cc12; 310.6
O-H: CC(C)(C)c1cccc2ccc([O])cc12 + hydrogen atom, [H]; 353.5
C-C: tert-butyl radical, C[C](C)C + Oc1ccc2ccc[c]c2c1; 390.3
C-H: [CH2]C(C)(C)c1cccc2ccc(O)cc12 + hydrogen atom, [H]; 415.4
C-H: CC(C)(C)c1cccc2ccc(O)[c]c12 + hydrogen atom, [H]; 455.5
C-H: CC(C)(C)c1[c]ccc2ccc(O)cc12 + hydrogen atom, [H]; 459.5
C-O: CC(C)(C)c1cccc2cc[c]cc12 + hydroxyl radical, [OH]; 466.6
C-H: CC(C)(C)c1c[c]cc2ccc(O)cc12 + hydrogen atom, [H]; 471.9
C-H: CC(C)(C)c1cccc2[c]cc(O)cc12 + hydrogen atom, [H]; 472.7
C-H: CC(C)(C)c1cc[c]c2ccc(O)cc12 + hydrogen atom, [H]; 473.6
C-H: CC(C)(C)c1cccc2c[c]c(O)cc12 + hydrogen atom, [H]; 475.2

### CC(C)(C)c1cccc2ccc(S(C)(=O)=O)cc12

C-S: CC(C)(C)c1cccc2ccc([S](=O)=O)cc12 + methyl radical, [CH3]; 300.1
C-C: methyl radical, [CH3] + C[C](C)c1cccc2ccc(S(C)(=O)=O)cc12; 309.1
C-S: CC(C)(C)c1cccc2cc[c]cc12 + C[S](=O)=O; 352.1
C-C: tert-butyl radical, C[C](C)C + CS(=O)(=O)c1ccc2ccc[c]c2c1; 396.7
C-H: [CH2]C(C)(C)c1cccc2ccc(S(C)(=O)=O)cc12 + hydrogen atom, [H]; 416.8
C-H: [CH2]S(=O)(=O)c1ccc2cccc(C(C)(C)C)c2c1 + hydrogen atom, [H]; 435.9
C-H: CC(C)(C)c1cccc2ccc(S(C)(=O)=O)[c]c12 + hydrogen atom, [H]; 458.7
C-H: CC(C)(C)c1[c]ccc2ccc(S(C)(=O)=O)cc12 + hydrogen atom, [H]; 461.2
C-H: CC(C)(C)c1c[c]cc2ccc(S(C)(=O)=O)cc12 + hydrogen atom, [H]; 471.1
C-H: CC(C)(C)c1cccc2[c]cc(S(C)(=O)=O)cc12 + hydrogen atom, [H]; 473.4
C-H: CC(C)(C)c1cc[c]c2ccc(S(C)(=O)=O)cc12 + hydrogen atom, [H]; 475.1
C-H: CC(C)(C)c1cccc2c[c]c(S(C)(=O)=O)cc12 + hydrogen atom, [H]; 479.2

### CC(C)(C)c1cccc2ccc(S)cc12

C-C: methyl radical, [CH3] + C[C](C)c1cccc2ccc(S)cc12; 309.6
S-H: CC(C)(C)c1cccc2ccc([S])cc12 + hydrogen atom, [H]; 330.4
C-S: CC(C)(C)c1cccc2cc[c]cc12 + sulfanyl radical, [SH]; 367.5
C-C: tert-butyl radical, C[C](C)C + Sc1ccc2ccc[c]c2c1; 391.3
C-H: [CH2]C(C)(C)c1cccc2ccc(S)cc12 + hydrogen atom, [H]; 415.6
C-H: CC(C)(C)c1cccc2ccc(S)[c]c12 + hydrogen atom, [H]; 451.8
C-H: CC(C)(C)c1[c]ccc2ccc(S)cc12 + hydrogen atom, [H]; 459.6
C-H: CC(C)(C)c1c[c]cc2ccc(S)cc12 + hydrogen atom, [H]; 471.3
C-H: CC(C)(C)c1cccc2[c]cc(S)cc12 + hydrogen atom, [H]; 471.6
C-H: CC(C)(C)c1cccc2c[c]c(S)cc12 + hydrogen atom, [H]; 473.0
C-H: CC(C)(C)c1cc[c]c2ccc(S)cc12 + hydrogen atom, [H]; 474.0

### CC(C)c1ccc2cccc(Br)c2c1

C-C: methyl radical, [CH3] + C[CH]c1ccc2cccc(Br)c2c1; 315.8
C-Br: CC(C)c1ccc2ccc[c]c2c1 + bromine atom, [Br]; 345.1
C-H: C[C](C)c1ccc2cccc(Br)c2c1 + hydrogen atom, [H]; 359.5
C-C: isopropyl radical, C[CH]C + Brc1cccc2cc[c]cc12; 425.0
C-H: [CH2]C(C)c1ccc2cccc(Br)c2c1 + hydrogen atom, [H]; 425.0
C-H: CC(C)c1[c]cc2cccc(Br)c2c1 + hydrogen atom, [H]; 469.4
C-H: CC(C)c1c[c]c2cccc(Br)c2c1 + hydrogen atom, [H]; 472.4
C-H: CC(C)c1[c]c2c(Br)cccc2cc1 + hydrogen atom, [H]; 472.5
C-H: CC(C)c1ccc2c[c]cc(Br)c2c1 + hydrogen atom, [H]; 472.7
C-H: CC(C)c1ccc2[c]ccc(Br)c2c1 + hydrogen atom, [H]; 474.9
C-H: CC(C)c1ccc2cc[c]c(Br)c2c1 + hydrogen atom, [H]; 475.8

### CC(C)c1ccc2cccc(C#N)c2c1

C-C: methyl radical, [CH3] + C[CH]c1ccc2cccc(C#N)c2c1; 316.1
C-H: C[C](C)c1ccc2cccc(C#N)c2c1 + hydrogen atom, [H]; 358.6
C-H: [CH2]C(C)c1ccc2cccc(C#N)c2c1 + hydrogen atom, [H]; 425.4
C-C: isopropyl radical, C[CH]C + N#Cc1cccc2cc[c]cc12; 426.7
C-H: CC(C)c1[c]cc2cccc(C#N)c2c1 + hydrogen atom, [H]; 469.7
C-H: CC(C)c1c[c]c2cccc(C#N)c2c1 + hydrogen atom, [H]; 473.6
C-H: CC(C)c1ccc2[c]ccc(C#N)c2c1 + hydrogen atom, [H]; 474.0
C-H: CC(C)c1ccc2c[c]cc(C#N)c2c1 + hydrogen atom, [H]; 475.2
C-H: CC(C)c1[c]c2c(C#N)cccc2cc1 + hydrogen atom, [H]; 476.5
C-H: CC(C)c1ccc2cc[c]c(C#N)c2c1 + hydrogen atom, [H]; 478.6
C-C: CC(C)c1ccc2ccc[c]c2c1 + [C]#N; 565.3

### CC(C)c1ccc2cccc(C(F)(F)F)c2c1

C-C: methyl radical, [CH3] + C[CH]c1ccc2cccc(C(F)(F)F)c2c1; 316.1
C-H: C[C](C)c1ccc2cccc(C(F)(F)F)c2c1 + hydrogen atom, [H]; 359.7
C-H: [CH2]C(C)c1ccc2cccc(C(F)(F)F)c2c1 + hydrogen atom, [H]; 425.2
C-C: isopropyl radical, C[CH]C + FC(F)(F)c1cccc2cc[c]cc12; 425.5
C-C: CC(C)c1ccc2ccc[c]c2c1 + F[C](F)F; 460.3
C-H: CC(C)c1[c]cc2cccc(C(F)(F)F)c2c1 + hydrogen atom, [H]; 469.6
C-H: CC(C)c1[c]c2c(C(F)(F)F)cccc2cc1 + hydrogen atom, [H]; 471.2
C-H: CC(C)c1c[c]c2cccc(C(F)(F)F)c2c1 + hydrogen atom, [H]; 472.9
C-H: CC(C)c1ccc2[c]ccc(C(F)(F)F)c2c1 + hydrogen atom, [H]; 473.7
C-H: CC(C)c1ccc2c[c]cc(C(F)(F)F)c2c1 + hydrogen atom, [H]; 474.9
C-H: CC(C)c1ccc2cc[c]c(C(F)(F)F)c2c1 + hydrogen atom, [H]; 476.1
C-F: CC(C)c1ccc2cccc([C](F)F)c2c1 + fluorine atom, [F]; 496.2

### CC(C)c1ccc2cccc(C3CC3)c2c1

C-C: methyl radical, [CH3] + C[CH]c1ccc2cccc(C3CC3)c2c1; 318.0
C-H: C[C](C)c1ccc2cccc(C3CC3)c2c1 + hydrogen atom, [H]; 359.8
C-H: CC(C)c1ccc2cccc([C]3CC3)c2c1 + hydrogen atom, [H]; 398.7
C-C: isopropyl radical, C[CH]C + [c]1ccc2cccc(C3CC3)c2c1; 422.7
C-H: [CH2]C(C)c1ccc2cccc(C3CC3)c2c1 + hydrogen atom, [H]; 424.8
C-H: CC(C)c1ccc2cccc(C3[CH]C3)c2c1 + hydrogen atom, [H]; 454.7
C-H: CC(C)c1[c]cc2cccc(C3CC3)c2c1 + hydrogen atom, [H]; 468.5
C-H: CC(C)c1[c]c2c(C3CC3)cccc2cc1 + hydrogen atom, [H]; 469.8
C-C: CC(C)c1ccc2ccc[c]c2c1 + [CH]1CC1; 470.0
C-H: CC(C)c1ccc2cc[c]c(C3CC3)c2c1 + hydrogen atom, [H]; 470.6
C-H: CC(C)c1ccc2c[c]cc(C3CC3)c2c1 + hydrogen atom, [H]; 471.1
C-H: CC(C)c1c[c]c2cccc(C3CC3)c2c1 + hydrogen atom, [H]; 471.4
C-H: CC(C)c1ccc2[c]ccc(C3CC3)c2c1 + hydrogen atom, [H]; 473.2